Computed conformers (gas phase, atoms numbered as in the SMILES, hydrogens last, ±0.1 kcal/mol)

CCc1cnc(CCN2CC[C@@]34CNCS[C@H]3CCC[C@@H]4C2)nn1:

conformer: shape | ΔE (kcal/mol)
1: C1-C2-C3-C4 77°; N5-C6-C7-C8 -69°; C6-C7-C8-N9 -61°; C7-C8-N9-C10 80° | 0.00
2: C1-C2-C3-C4 106°; N5-C6-C7-C8 69°; C6-C7-C8-N9 48°; C7-C8-N9-C10 -169° | 0.64
3: C1-C2-C3-C4 -100°; N5-C6-C7-C8 -64°; C6-C7-C8-N9 -49°; C7-C8-N9-C10 -65° | 1.17
4: C1-C2-C3-C4 105°; N5-C6-C7-C8 -79°; C6-C7-C8-N9 -60°; C7-C8-N9-C10 -52° | 1.58
5: C1-C2-C3-C4 -98°; N5-C6-C7-C8 -78°; C6-C7-C8-N9 -61°; C7-C8-N9-C10 -52° | 2.12

CCc1cnc(CCO)c(N(C)C)c1:

1: C1-C2-C3-C4 102°; N5-C6-C7-C8 -30°; C6-C7-C8-O9 70°; C7-C8-O9-H25 -57°; C6-C10-N11-C12 -160°; hydrogen bond O9-H···N5 2.02 Å | 0.00
2: C1-C2-C3-C4 104°; N5-C6-C7-C8 31°; C6-C7-C8-O9 -70°; C7-C8-O9-H25 56°; C6-C10-N11-C12 160°; hydrogen bond O9-H···N5 2.01 Å | 0.05
3: C1-C2-C3-C4 -102°; N5-C6-C7-C8 11°; C6-C7-C8-O9 -66°; C7-C8-O9-H25 63°; C6-C10-N11-C12 -150°; hydrogen bond O9-H···N5 2.06 Å | 1.61
4: C1-C2-C3-C4 98°; N5-C6-C7-C8 98°; C6-C7-C8-O9 73°; C7-C8-O9-H25 -14°; C6-C10-N11-C12 150° | 1.70

CCc1cnc(Cc2nc(S(=O)(=O)c3nnns3)[nH]c2Cl)o1:

1: C1-C2-C3-C4 120°; N5-C6-C7-C8 132°; C6-C7-C8-N9 87°; N9-C10-S11-O12 50°; C10-S11-C14-N15 -61° | 0.00
2: C1-C2-C3-C4 124°; N5-C6-C7-C8 148°; C6-C7-C8-N9 -60°; N9-C10-S11-O12 -48°; C10-S11-C14-N15 58° | 0.33
3: C1-C2-C3-C4 -115°; N5-C6-C7-C8 8°; C6-C7-C8-N9 93°; N9-C10-S11-O12 38°; C10-S11-C14-N15 -69° | 0.45
4: C1-C2-C3-C4 116°; N5-C6-C7-C8 3°; C6-C7-C8-N9 102°; N9-C10-S11-O12 172°; C10-S11-C14-N15 -69° | 0.47
5: C1-C2-C3-C4 -115°; N5-C6-C7-C8 74°; C6-C7-C8-N9 -154°; N9-C10-S11-O12 174°; C10-S11-C14-N15 -60° | 1.14

CCc1cnc(OC(=O)[C@@]2(Br)C[C@@H](N)[C@H]2N(C)CC(F)(F)F)nn1:

1: C1-C2-C3-C4 105°; N5-C6-O7-C8 -94°; C6-O7-C8-O9 -1°; O7-C8-C10-Br11 38°; C12-C13-N14-H34 36°; hydrogen bond N14-H···O9 2.13 Å | 0.00
2: C1-C2-C3-C4 84°; N5-C6-O7-C8 74°; C6-O7-C8-O9 0°; O7-C8-C10-Br11 37°; C12-C13-N14-H34 51°; hydrogen bond N14-H···O9 2.14 Å | 1.28
3: C1-C2-C3-C4 89°; N5-C6-O7-C8 92°; C6-O7-C8-O9 2°; O7-C8-C10-Br11 -144°; C12-C13-N14-H34 43° | 1.86
4: C1-C2-C3-C4 -93°; N5-C6-O7-C8 -91°; C6-O7-C8-O9 5°; O7-C8-C10-Br11 -97°; C12-C13-N14-H34 100° | 2.21
5: C1-C2-C3-C4 97°; N5-C6-O7-C8 96°; C6-O7-C8-O9 0°; O7-C8-C10-Br11 -91°; C12-C13-N14-H34 153° | 2.28

CCc1cnc(OC(=O)[C@@]2(Br)C[C@H](N)[C@H]2N(C)CC(F)(F)F)nn1:

1: C1-C2-C3-C4 -94°; N5-C6-O7-C8 -93°; C6-O7-C8-O9 -4°; O7-C8-C10-Br11 39°; C12-C13-N14-H34 78° | 0.00
2: C1-C2-C3-C4 -91°; N5-C6-O7-C8 80°; C6-O7-C8-O9 -4°; O7-C8-C10-Br11 40°; C12-C13-N14-H34 76° | 0.93
3: C1-C2-C3-C4 -94°; N5-C6-O7-C8 -95°; C6-O7-C8-O9 -2°; O7-C8-C10-Br11 38°; C12-C13-N14-H34 70° | 0.93
4: C1-C2-C3-C4 87°; N5-C6-O7-C8 78°; C6-O7-C8-O9 -1°; O7-C8-C10-Br11 38°; C12-C13-N14-H34 178° | 0.96
5: C1-C2-C3-C4 -1°; N5-C6-O7-C8 -108°; C6-O7-C8-O9 7°; O7-C8-C10-Br11 46°; C12-C13-N14-H34 -62° | 2.82

CCc1cnc2c(C(N)=O)cc(C(=O)Nc3cnon3)cc2n1:

1: C1-C2-C3-C4 87°; C6-C7-C8-N9 -1°; C7-C8-N9-H30 1°; C11-C12-C13-O14 162°; C12-C13-N15-C16 -179°; hydrogen bond N9-H···N5 1.96 Å | 0.00
2: C1-C2-C3-C4 -180°; C6-C7-C8-N9 -2°; C7-C8-N9-H30 2°; C11-C12-C13-O14 -160°; C12-C13-N15-C16 179°; hydrogen bond N9-H···N5 1.96 Å | 0.07
3: C1-C2-C3-C4 87°; C6-C7-C8-N9 -2°; C7-C8-N9-H30 179°; C11-C12-C13-O14 -26°; C12-C13-N15-C16 -180°; hydrogen bond N9-H···N5 1.96 Å | 1.01
4: C1-C2-C3-C4 89°; C6-C7-C8-N9 3°; C7-C8-N9-H30 -179°; C11-C12-C13-O14 27°; C12-C13-N15-C16 -180°; hydrogen bond N9-H···N5 1.96 Å | 1.02
5: C1-C2-C3-C4 -178°; C6-C7-C8-N9 -2°; C7-C8-N9-H30 179°; C11-C12-C13-O14 -22°; C12-C13-N15-C16 179°; hydrogen bond N9-H···N5 1.96 Å | 1.11